# Calculated bonds broken and formed (gas phase, 298.15 K, bond dissociation enthalpies in kcal/mol, ±0.5 kcal/mol)

C=C(C)CC(=O)CCO + OO (hydrogen peroxide) → OCCO (ethylene glycol) + C=C(C)CC(=O)O: ΔH -68.1 kcal/mol
  broken: C-C in C=C(C)CC(=O)CCO 86.3, O-O in OO (hydrogen peroxide) 50.1
  formed: C-O in OCCO (ethylene glycol) 95.7, C-O in C=C(C)CC(=O)O 108.8